Relaxed molecules, calculated positions (Å). Atoms in the order of the SMILES, hydrogens last

atom x y z
Br1 0.794 1.424 -2.651
C2 1.058 0.540 -0.916
C3 -0.184 -0.184 -0.498
C4 -1.372 0.503 -0.240
C5 -2.498 -0.184 0.190
C6 -2.454 -1.566 0.360
C7 -1.278 -2.256 0.100
C8 -0.147 -1.565 -0.327
C9 1.498 1.572 0.077
C10 2.439 1.201 1.132
O11 2.858 1.969 -0.001
H12 1.874 -0.156 -1.091
H13 -1.420 1.572 -0.397
H14 -3.414 0.355 0.385
H15 -3.334 -2.099 0.689
H16 -1.237 -3.329 0.224
H17 0.770 -2.104 -0.533
H18 0.800 2.381 0.261
H19 2.424 1.737 2.072
H20 2.823 0.188 1.164

Bonds of each atom but hydrogen, with their lengths:
Br1: C2 1.965
C2: Br1 1.965, C3 1.497, C9 1.498, H12 1.087
C3: C2 1.497, C4 1.396, C8 1.392
C4: C3 1.396, C5 1.387, H13 1.082
C5: C4 1.387, C6 1.393, H14 1.081
C6: C5 1.393, C7 1.388, H15 1.080
C7: C6 1.388, C8 1.392, H16 1.081
C8: C3 1.392, C7 1.392, H17 1.083
C9: C2 1.498, C10 1.462, O11 1.419, H18 1.084
C10: C9 1.462, O11 1.431, H19 1.082, H20 1.084
O11: C9 1.419, C10 1.431

Aromatic bonds: C3:C4, C3:C8, C4:C5, C5:C6, C6:C7, C7:C8

SMILES: Br[C@H](c1ccccc1)[C@H]1CO1

atom x y z
C1 -2.627 -2.316 0.115
C2 -1.799 -1.288 0.818
O3 -2.203 -0.289 1.348
O4 -0.485 -1.636 0.780
C5 0.434 -0.704 1.226
C6 1.434 -0.994 2.053
C7 2.303 0.214 2.262
C8 1.884 1.144 1.106
C9 0.446 0.724 0.733
C10 0.112 0.857 -0.727
C11 -0.900 1.703 -1.165
C12 -1.176 1.788 -2.526
N13 -0.531 1.089 -3.461
C14 0.437 0.270 -3.032
C15 0.789 0.120 -1.698
H16 -3.677 -2.078 0.233
H17 -2.362 -2.324 -0.941
H18 -2.412 -3.303 0.518
H19 1.574 -1.950 2.535
H20 2.099 0.667 3.236
H21 3.366 -0.020 2.234
H22 1.951 2.200 1.357
H23 2.534 0.961 0.249
H24 -0.283 1.300 1.305
H25 -1.475 2.283 -0.455
H26 -1.959 2.446 -2.882
H27 0.952 -0.296 -3.797
H28 1.577 -0.568 -1.421

Bonds of each atom but hydrogen, with their lengths:
C1: C2 1.496, H16 1.083, H17 1.089, H18 1.088
C2: C1 1.496, O3 1.201, O4 1.360
O3: C2 1.201
O4: C2 1.360, C5 1.383
C5: O4 1.383, C6 1.330, C9 1.511
C6: C5 1.330, C7 1.503, H19 1.080
C7: C6 1.503, C8 1.542, H20 1.093, H21 1.089
C8: C7 1.542, C9 1.544, H22 1.087, H23 1.091
C9: C5 1.511, C8 1.544, C10 1.504, H24 1.091
C10: C9 1.504, C11 1.390, C15 1.394
C11: C10 1.390, C12 1.391, H25 1.082
C12: C11 1.391, N13 1.334, H26 1.083
N13: C12 1.334, C14 1.339
C14: N13 1.339, C15 1.388, H27 1.082
C15: C10 1.394, C14 1.388, H28 1.082

Double bonds: C2=O3, C5=C6
Aromatic bonds: C10:C11, C10:C15, C11:C12, C12:N13, N13:C14, C14:C15

SMILES: CC(=O)OC1=CCC[C@H]1c1ccncc1

atom x y z
C1 2.766 -0.630 0.687
S2 1.371 0.066 1.575
O3 1.325 -0.665 2.865
C4 0.000 -0.660 0.563
C5 -1.182 -0.776 1.480
C6 -2.258 0.010 1.394
C7 -2.409 1.112 0.388
C8 -1.079 1.453 -0.275
C9 -0.365 0.175 -0.656
O10 0.820 0.536 -1.410
C11 1.031 -0.176 -2.519
F12 1.101 -1.494 -2.282
F13 2.178 0.209 -3.052
F14 0.068 -0.008 -3.431
H15 2.629 -1.706 0.595
H16 3.634 -0.419 1.308
H17 2.869 -0.154 -0.283
H18 0.344 -1.653 0.268
H19 -1.114 -1.529 2.250
H20 -3.077 -0.152 2.083
H21 -3.141 0.815 -0.368
H22 -2.820 1.998 0.874
H23 -0.447 2.020 0.411
H24 -1.229 2.057 -1.169
H25 -1.014 -0.425 -1.298

Bonds of each atom but hydrogen, with their lengths:
C1: S2 1.794, H15 1.089, H16 1.088, H17 1.085
S2: C1 1.794, O3 1.483, C4 1.852
O3: S2 1.483
C4: S2 1.852, C5 1.500, C9 1.522, H18 1.092
C5: C4 1.500, C6 1.335, H19 1.079
C6: C5 1.335, C7 1.500, H20 1.082
C7: C6 1.500, C8 1.525, H21 1.093, H22 1.091
C8: C7 1.525, C9 1.513, H23 1.092, H24 1.089
C9: C4 1.522, C8 1.513, O10 1.450, H25 1.092
O10: C9 1.450, C11 1.335
C11: O10 1.335, F12 1.341, F13 1.322, F14 1.337
F12: C11 1.341
F13: C11 1.322
F14: C11 1.337

Double bonds: S2=O3, C5=C6

SMILES: C[S@](=O)[C@H]1C=CCC[C@H]1OC(F)(F)F

atom x y z
F1 0.017 0.259 1.939
C2 -0.970 0.901 1.229
F3 -0.806 2.212 1.485
N4 -0.888 0.708 -0.175
C5 0.455 0.840 -0.739
C6 1.086 -0.560 -0.656
C7 -0.113 -1.463 -0.358
O8 -1.283 -0.624 -0.469
H9 -1.928 0.550 1.597
H10 0.346 1.161 -1.770
H11 1.004 1.599 -0.187
H12 1.819 -0.618 0.143
H13 1.568 -0.823 -1.594
H14 -0.253 -2.257 -1.087
H15 -0.057 -1.888 0.643

Bonds of each atom but hydrogen, with their lengths:
F1: C2 1.375
C2: F1 1.375, F3 1.346, N4 1.420, H9 1.085
F3: C2 1.346
N4: C2 1.420, C5 1.463, O8 1.420
C5: N4 1.463, C6 1.538, H10 1.085, H11 1.087
C6: C5 1.538, C7 1.530, H12 1.086, H13 1.087
C7: C6 1.530, O8 1.444, H14 1.087, H15 1.089
O8: N4 1.420, C7 1.444

SMILES: FC(F)N1CCCO1

atom x y z
O1 0.486 1.292 2.251
C2 0.568 1.015 1.071
C3 1.487 1.819 0.167
Cl4 0.538 2.777 -0.999
C5 -0.176 -0.098 0.480
C6 -0.163 -0.569 -0.813
C7 -1.008 -1.687 -0.989
C8 -1.644 -2.037 0.174
S9 -1.224 -1.025 1.479
H10 2.054 2.507 0.783
H11 2.151 1.173 -0.402
H12 0.415 -0.116 -1.604
H13 -1.146 -2.206 -1.924
H14 -2.340 -2.845 0.324

Bonds of each atom but hydrogen, with their lengths:
O1: C2 1.215
C2: O1 1.215, C3 1.519, C5 1.463
C3: C2 1.519, Cl4 1.783, H10 1.084, H11 1.087
Cl4: C3 1.783
C5: C2 1.463, C6 1.376, S9 1.719
C6: C5 1.376, C7 1.412, H12 1.079
C7: C6 1.412, C8 1.371, H13 1.078
C8: C7 1.371, S9 1.704, H14 1.077
S9: C5 1.719, C8 1.704

Double bond: O1=C2
Aromatic bonds: C5:C6, C5:S9, C6:C7, C7:C8, C8:S9

SMILES: O=C(CCl)c1cccs1

atom x y z
O1 1.097 1.361 0.057
C2 0.338 0.889 -0.744
C3 0.577 0.950 -2.219
C4 0.051 1.824 -3.066
N5 -0.906 2.836 -2.642
O6 -1.369 3.536 -3.531
O7 -1.180 2.921 -1.455
O8 -0.751 0.174 -0.465
C9 -1.036 0.034 0.951
C10 -0.256 -1.059 1.565
C11 0.922 -1.096 2.237
C12 1.161 -2.471 2.553
C13 0.110 -3.158 2.044
O14 -0.767 -2.318 1.437
H15 1.287 0.233 -2.608
H16 0.260 1.879 -4.120
H17 -2.099 -0.182 0.987
H18 -0.822 0.978 1.443
H19 1.541 -0.245 2.459
H20 1.997 -2.886 3.085
H21 -0.155 -4.198 2.034

Bonds of each atom but hydrogen, with their lengths:
O1: C2 1.200
C2: O1 1.200, C3 1.495, O8 1.332
C3: C2 1.495, C4 1.326, H15 1.081
C4: C3 1.326, N5 1.456, H16 1.076
N5: C4 1.456, O6 1.223, O7 1.221
O6: N5 1.223
O7: N5 1.221
O8: C2 1.332, C9 1.451
C9: O8 1.451, C10 1.476, H17 1.085, H18 1.086
C10: C9 1.476, C11 1.357, O14 1.365
C11: C10 1.357, C12 1.431, H19 1.075
C12: C11 1.431, C13 1.355, H20 1.074
C13: C12 1.355, O14 1.358, H21 1.073
O14: C10 1.365, C13 1.358

Double bonds: O1=C2, C3=C4, N5=O6
Aromatic bonds: C10:C11, C10:O14, C11:C12, C12:C13, C13:O14

SMILES: O=C(/C=C\[N+](=O)[O-])OCc1ccco1

atom x y z
O1 1.213 0.291 2.285
C2 1.856 -0.939 1.995
C3 0.938 -1.936 1.304
C4 0.466 -1.433 -0.034
C5 -0.804 -1.928 -0.643
C6 -0.748 -0.523 -0.091
C7 -0.726 0.628 -1.005
C8 -1.202 1.850 -0.716
Si9 -1.089 3.265 -1.902
H10 0.918 0.672 1.454
H11 2.188 -1.333 2.954
H12 2.745 -0.771 1.380
H13 1.477 -2.879 1.178
H14 0.076 -2.134 1.944
H15 1.255 -1.183 -0.735
H16 -0.849 -2.033 -1.717
H17 -1.382 -2.650 -0.085
H18 -1.251 -0.360 0.854
H19 -0.260 0.451 -1.972
H20 -1.664 1.990 0.259
H21 -0.322 4.384 -1.318
H22 -2.427 3.779 -2.261
H23 -0.408 2.793 -3.124

Bonds of each atom but hydrogen, with their lengths:
O1: C2 1.418, H10 0.961
C2: O1 1.418, C3 1.521, H11 1.089, H12 1.094
C3: C2 1.521, C4 1.505, H13 1.093, H14 1.092
C4: C3 1.505, C5 1.493, C6 1.518, H15 1.085
C5: C4 1.493, C6 1.511, H16 1.080, H17 1.080
C6: C4 1.518, C5 1.511, C7 1.470, H18 1.083
C7: C6 1.470, C8 1.343, H19 1.088
C8: C7 1.343, Si9 1.850, H20 1.088
Si9: C8 1.850, H21 1.477, H22 1.478, H23 1.476

Double bond: C7=C8

SMILES: OCC[C@H]1C[C@@H]1/C=C/[SiH3]

atom x y z
O1 -0.551 -1.805 -0.143
C2 -1.003 -0.577 0.256
F3 -2.208 -0.284 -0.385
C4 -0.052 0.543 -0.141
O5 0.214 0.426 -1.533
C6 1.294 0.442 0.540
Br7 1.123 0.790 2.440
H8 -0.183 -1.695 -1.028
H9 -1.206 -0.613 1.322
H10 -0.518 1.502 0.093
H11 -0.599 0.634 -2.002
H12 1.719 -0.551 0.436
H13 1.971 1.189 0.144

Bonds of each atom but hydrogen, with their lengths:
O1: C2 1.368, H8 0.965
C2: O1 1.368, F3 1.396, C4 1.522, H9 1.086
F3: C2 1.396
C4: C2 1.522, O5 1.422, C6 1.512, H10 1.092
O5: C4 1.422, H11 0.961
C6: C4 1.512, Br7 1.939, H12 1.085, H13 1.083
Br7: C6 1.939

SMILES: O[C@H](F)[C@H](O)CBr